**Tautomeric equilibria (calculated, isolated molecules, 298.15 K, ±0.5 kcal/mol)**

| tautomer A | tautomer B | ΔH (A to B) (kcal/mol) | ΔG (A to B) (kcal/mol) |
| --- | --- | --- | --- |
| C=C(O)NC1CC(C(C)C)CO1 | CC(=O)NC1CC(C(C)C)CO1 | -23.4 | -25.1 |
| CC(O)=NC1CC(C(C)C)CO1 | CC(=O)NC1CC(C(C)C)CO1 | -9.7 | -10.8 |
| C=C(O)NC1CC(C(F)(F)F)CO1 | CC(=O)NC1CC(C(F)(F)F)CO1 | -23.8 | -24.3 |
| CC(O)=NC1CC(C(F)(F)F)CO1 | CC(=O)NC1CC(C(F)(F)F)CO1 | -9.3 | -9.9 |
| CC(O)=NC1CC(=C(N)O)CO1 | CC(=O)NC1CC(C(N)=O)CO1 | -34.4 | -34.4 |
| CC(=O)NC1CC(C(=N)O)CO1 | CC(=O)NC1CC(C(N)=O)CO1 | -13.8 | -13.8 |
| C=C(O)NC1CC(C(N)=O)CO1 | CC(=O)NC1CC(C(N)=O)CO1 | -24.2 | -24.6 |
| CC(=O)NC1CC(=C(N)O)CO1 | CC(=O)NC1CC(C(N)=O)CO1 | -25.3 | -24.1 |